# Reaction thermochemistry (calculated, isolated molecules, 298.15 K, ±0.6 to 1.3 kcal/mol)

reaction: type | reaction enthalpy (kcal/mol) | ΔG (kcal/mol)
CN(CC(F)(F)F)c1nncnc1NO + ClCl = ONc1ncnnc1N(CCl)CC(F)(F)F + Cl: chlorination of a saturated carbon | -29.8 | -29.6
CN(CC(F)(F)F)c1nncnc1NO + C = CC(F)(F)F + CN(C)c1nncnc1NO: exchange of groups with methane | -0.4 | -2.5
CN(CC(F)(F)F)c1nncnc1NO + C = CCN(C)c1nncnc1NO + FC(F)F: exchange of groups with methane | 6.5 | 4.0
CN(CC(F)(F)F)c1nncnc1NO + ClCl = CN(c1nncnc1NO)C(Cl)C(F)(F)F + Cl: chlorination of a saturated carbon | -26.2 | -25.6
CN(CC(F)(F)F)c1nncnc1NO + ClCl = CN(CC(F)(F)F)c1nnc(Cl)nc1NO + Cl: chlorination of the aromatic ring | -27.6 | -27.4
CN(CC(F)(F)F)c1nncnc1NO + O[N+](=O)[O-] = CN(CC(F)(F)F)c1nnc([N+](=O)[O-])nc1NO + O: nitration of the aromatic ring with nitric acid | -22.9 | -21.5
CN(CC(N)=O)C1CCCOCO1 + ClCl = CN(CC(N)=O)C1CCCOC(Cl)O1 + Cl: chlorination of a saturated carbon | -33.8 | -33.3
CN(CC(N)=O)C1CCCOCO1 + ClCl = CN(CC(N)=O)C1CC(Cl)COCO1 + Cl: chlorination of a saturated carbon | -30.6 | -29.9
CN(CC(N)=O)C1CCCOCO1 + C = CC(N)=O + CN(C)C1CCCOCO1: exchange of groups with methane | 5.1 | 1.4
CN(CC(N)=O)C1CCCOCO1 + C = CCN(C)C1CCCOCO1 + NC=O: exchange of groups with methane | 10.3 | 7.4
CN(CC(N)=O)C1CCCOCO1 + O = CN(CC(=O)O)C1CCCOCO1 + N: hydrolysis of the C(=O)-N bond | 2.7 | 3.2
CN(CC(N)=O)Cc1cc(Oc2ccc3ncsc3c2)ncc1F + C = CCN(C)Cc1cc(Oc2ccc3ncsc3c2)ncc1F + NC=O: exchange of groups with methane | 12.1 | 8.2
CN(CC(N)=O)Cc1cc(Oc2ccc3ncsc3c2)ncc1F + ClCl = NC(=O)CN(CCl)Cc1cc(Oc2ccc3ncsc3c2)ncc1F + Cl: chlorination of a saturated carbon | -31.4 | -31.4
CN(CC(N)=O)Cc1cc(Oc2ccc3ncsc3c2)ncc1F + ClCl = CN(CC(N)=O)Cc1cc(Oc2ccc3nc(Cl)sc3c2)ncc1F + Cl: chlorination of the aromatic ring | -26.0 | -26.0
CN(CC(N)=O)Cc1cc(Oc2ccc3ncsc3c2)ncc1F + ClCl = CN(CC(N)=O)C(Cl)c1cc(Oc2ccc3ncsc3c2)ncc1F + Cl: chlorination of a saturated carbon | -31.1 | -31.2
CN(CC(N)=O)Cc1cc(Oc2ccc3ncsc3c2)ncc1F + O[N+](=O)[O-] = CN(CC(N)=O)Cc1c(F)cnc(Oc2ccc3ncsc3c2)c1[N+](=O)[O-] + O: nitration of the aromatic ring with nitric acid | -22.9 | -21.7
CN(CC(N)=O)Cc1cc(Oc2ccc3ncsc3c2)ncc1F + O = CN(CC(=O)O)Cc1cc(Oc2ccc3ncsc3c2)ncc1F + N: hydrolysis of the C(=O)-N bond | 5.2 | 4.7
CN(CC(N)=O)Cc1cc(Oc2ccc3ncsc3c2)ncc1F + O[N+](=O)[O-] = CN(CC(N)=O)Cc1cc(Oc2ccc3ncsc3c2[N+](=O)[O-])ncc1F + O: nitration of the aromatic ring with nitric acid | -25.5 | -24.0
CN(CC(N)=O)Cc1cc(Oc2ccc3ncsc3c2)ncc1F + ClCl = CN(CC(N)=O)Cc1cc(Oc2ccc3ncsc3c2Cl)ncc1F + Cl: chlorination of the aromatic ring | -26.9 | -26.9
CN(CC1CCNC1)C(=O)O + ClCl = CN(CC1CNCC1Cl)C(=O)O + Cl: chlorination of a saturated carbon | -32.1 | -31.1
CN(CC1CCNC1)C(=O)O + CN = CNC(=O)N(C)CC1CCNC1 + O: condensation of the acid with methylamine | -4.1 | -2.0
CN(CC1CCNC1)C(=O)O + CO = COC(=O)N(C)CC1CCNC1 + O: esterification with methanol | -3.2 | -2.2
CN(CC1CCNC1)C(=O)O + ClCl = O=C(O)N(CCl)CC1CCNC1 + Cl: chlorination of a saturated carbon | -30.3 | -29.3
CN(CC1CCNC1)C(=O)O + O = CNCC1CCNC1 + O=C(O)O: hydrolysis of the C(=O)-N bond | 10.6 | 9.8
CN(CC1CCNC1)C(=O)O + C = CC1CCNC1 + CN(C)C(=O)O: exchange of groups with methane | 5.5 | 2.2
CN(CC=NO)C(=O)c1ncsn1 + O[N+](=O)[O-] = CN(CC=NO)C(=O)c1nsc([N+](=O)[O-])n1 + O: nitration of the aromatic ring with nitric acid | -19.7 | -18.1
CN(CC=NO)C(=O)c1ncsn1 + ClCl = CN(CC=NO)C(=O)c1nsc(Cl)n1 + Cl: chlorination of the aromatic ring | -26.1 | -25.3
CN(CC=NO)C(=O)c1ncsn1 + [H][H] = CN(CCNO)C(=O)c1ncsn1: hydrogenation of the C=N bond | -17.6 | -7.6
CN(CC=NO)C(=O)c1ncsn1 + ClCl = CN(C(=O)c1ncsn1)C(Cl)C=NO + Cl: chlorination of a saturated carbon | -27.3 | -26.0
CN(CC=NO)C(=O)c1ncsn1 + O = CNCC=NO + O=C(O)c1ncsn1: hydrolysis of the C(=O)-N bond | 7.9 | 6.6
CN(CC=NO)C(=O)c1ncsn1 + C = C=NO + CCN(C)C(=O)c1ncsn1: exchange of groups with methane | 5.8 | 3.7
CN(CC=NO)C(=O)c1ncsn1 + ClCl = O=C(c1ncsn1)N(CCl)CC=NO + Cl: chlorination of a saturated carbon | -29.3 | -28.2
CN(CC=NOB(O)O)C(N)c1nnno1 + C = C=NOB(O)O + CCN(C)C(N)c1nnno1: exchange of groups with methane | 5.8 | 2.9
CN(CC=NOB(O)O)C(N)c1nnno1 + ClCl = NC(c1nnno1)N(CCl)CC=NOB(O)O + Cl: chlorination of a saturated carbon | -30.3 | -29.4
CN(CC=NOB(O)O)C(N)c1nnno1 + [H][H] = CN(CCNOB(O)O)C(N)c1nnno1: hydrogenation of the C=N bond | -15.3 | -5.9
CN(CC=NOB(O)O)C(N)c1nnno1 + C = CC=NOB(O)O + CN(C)C(N)c1nnno1: exchange of groups with methane | 2.0 | -1.0
CN(CC=NOB(O)O)C(N)c1nnno1 + ClCl = CN(C(Cl)C=NOB(O)O)C(N)c1nnno1 + Cl: chlorination of a saturated carbon | -31.2 | -30.9
CN(CCO)c1nnsn1 + ClCl = CN(c1nnsn1)C(Cl)CO + Cl: chlorination of a saturated carbon | -31.3 | -30.5
CN(CCO)c1nnsn1 + C = CCO + CN(C)c1nnsn1: exchange of groups with methane | 4.7 | 2.2
CN(CCO)c1nnsn1 = C=CN(C)c1nnsn1 + O: loss of water | 4.6 | -6.3
CN(CCO)c1nnsn1 + C = CCN(C)c1nnsn1 + CO: exchange of groups with methane | 5.7 | 3.6
CN(CCO)c1nnsn1 = CN(CC=O)c1nnsn1 + [H][H]: loss of hydrogen from the alcohol | 18.3 | 9.8
CN(CCO)c1nnsn1 + ClCl = OCCN(CCl)c1nnsn1 + Cl: chlorination of a saturated carbon | -31.2 | -29.9
CN(CCOc1nnsn1)CS(N)(=O)=O + ClCl = CN(CCOc1nnsn1)C(Cl)S(N)(=O)=O + Cl: chlorination of a saturated carbon | -24.2 | -24.4
CN(CCOc1nnsn1)CS(N)(=O)=O + C = CCOc1nnsn1 + CN(C)CS(N)(=O)=O: exchange of groups with methane | 5.7 | 1.2
CN(CCOc1nnsn1)CS(N)(=O)=O + ClCl = CN(CS(N)(=O)=O)C(Cl)COc1nnsn1 + Cl: chlorination of a saturated carbon | -33.6 | -33.5
CN(CCOc1nnsn1)CS(N)(=O)=O + C = CCN(C)CS(N)(=O)=O + COc1nnsn1: exchange of groups with methane | 7.7 | 3.8